Computed conformers (gas phase, atoms numbered as in the SMILES, hydrogens last, ±0.1 kcal/mol)

**C[S@](=O)[C@@H](CCCO)C(=O)O**

conformer	shape	relative energy (kcal/mol)
1	C1-S2-C4-C5 -70°; S2-C4-C5-C6 -153°; C4-C5-C6-C7 82°; C5-C6-C7-O8 -61°; C6-C7-O8-H22 -177°; hydrogen bond O11-H···O3 1.72 Å	0.00
2	C1-S2-C4-C5 -73°; S2-C4-C5-C6 -167°; C4-C5-C6-C7 50°; C5-C6-C7-O8 -71°; C6-C7-O8-H22 -56°; hydrogen bond O11-H···O3 1.72 Å	0.22
3	C1-S2-C4-C5 -70°; S2-C4-C5-C6 -155°; C4-C5-C6-C7 -177°; C5-C6-C7-O8 -178°; C6-C7-O8-H22 -64°; hydrogen bond O11-H···O3 1.72 Å	0.84
4	C1-S2-C4-C5 -73°; S2-C4-C5-C6 -58°; C4-C5-C6-C7 -174°; C5-C6-C7-O8 63°; C6-C7-O8-H22 -177°; hydrogen bond O11-H···O3 1.72 Å	1.43
5	C1-S2-C4-C5 176°; S2-C4-C5-C6 -175°; C4-C5-C6-C7 62°; C5-C6-C7-O8 -75°; C6-C7-O8-H22 -176°; hydrogen bond O11-H···O8 1.78 Å	1.83

**C[S@](=O)[C@@H](CF)C(=O)O**

conformer	shape	relative energy (kcal/mol)
1	C1-S2-C4-C5 -68°; S2-C4-C5-F6 -50°; S2-C4-C7-O8 -137°; C4-C7-O9-H16 -11°; hydrogen bond O9-H···O3 1.68 Å	0.00
2	C1-S2-C4-C5 -71°; S2-C4-C5-F6 -147°; S2-C4-C7-O8 -132°; C4-C7-O9-H16 -13°; hydrogen bond O9-H···O3 1.75 Å	1.95
3	C1-S2-C4-C5 163°; S2-C4-C5-F6 70°; S2-C4-C7-O8 8°; C4-C7-O9-H16 179°	2.66
4	C1-S2-C4-C5 53°; S2-C4-C5-F6 -81°; S2-C4-C7-O8 139°; C4-C7-O9-H16 10°; hydrogen bond O9-H···O3 1.76 Å	2.86
5	C1-S2-C4-C5 162°; S2-C4-C5-F6 -178°; S2-C4-C7-O8 92°; C4-C7-O9-H16 179°	2.99

**C[S@](=O)[C@@H](CO)C(=O)O**

conformer	shape	relative energy (kcal/mol)
1	C1-S2-C4-C5 -73°; S2-C4-C5-O6 75°; C4-C5-O6-H16 66°; S2-C4-C7-O8 -136°; C4-C7-O9-H17 -10°; hydrogen bond O6-H···O8 2.10 Å; hydrogen bond O9-H···O3 1.70 Å	0.00
2	C1-S2-C4-C5 -68°; S2-C4-C5-O6 -164°; C4-C5-O6-H16 -65°; S2-C4-C7-O8 -140°; C4-C7-O9-H17 -9°; hydrogen bond O6-H···O8 2.13 Å; hydrogen bond O9-H···O3 1.69 Å	1.53
3	C1-S2-C4-C5 86°; S2-C4-C5-O6 68°; C4-C5-O6-H16 -67°; S2-C4-C7-O8 85°; C4-C7-O9-H17 -1°; hydrogen bond O6-H···O3 1.87 Å; hydrogen bond O9-H···O6 1.74 Å	3.84
4	C1-S2-C4-C5 157°; S2-C4-C5-O6 -75°; C4-C5-O6-H16 58°; S2-C4-C7-O8 13°; C4-C7-O9-H17 -179°; hydrogen bond O6-H···O3 1.93 Å	4.13